Tautomers, calculated (gas phase, 298.15 K, from a machine-learned potential, ±2 kJ/mol)

tautomer A: tautomer B, ΔH (A to B) (kJ/mol), ΔG (A to B) (kJ/mol)
CC(=O)NCC=CCC#N: C=C(O)NCC=CCC#N, 105.6, 108.5
CC(=O)NCC=CCC#N: CC(O)=NCC=CCC#N, 56.8, 59.9
CC(=O)Nc1ccnc(OC(C)=O)c1: CC(=O)N=c1cc[nH]c(OC(C)=O)c1, 77.4, 79.6
CC(=O)Nc1ccnc(OC(C)=O)c1: C=C(O)Oc1cc(N=C(C)O)ccn1, 125.9, 132.5
CC(=O)Nc1ccnc(OC(C)=O)c1: C=C(O)Oc1cc(NC(C)=O)ccn1, 85.3, 90.1
CC(=O)Nc1ccnc(OC(C)=O)c1: C=C(O)Nc1ccnc(OC(=C)O)c1, 180.8, 188.3
O=Cc1cccc(CCC(=O)O)c1: O=Cc1cccc(CC=C(O)O)c1, 108.3, 105.7
CC(=O)c1cccc(CCCc2ccccc2)c1: C=C(O)c1cccc(CCCc2ccccc2)c1, 51.1, 52.8
C#Cc1cc(NC(C)=O)[nH]n1: C#Cc1cc(NC(=C)O)n[nH]1, 97.9, 99.1
C#Cc1cc(NC(C)=O)[nH]n1: C#Cc1cc(=NC(C)=O)[nH][nH]1, 74.9, 75.9
C#Cc1cc(NC(C)=O)[nH]n1: C#CC1=NNC(=NC(=C)O)C1, 152.2, 153.5
C#Cc1cc(NC(C)=O)[nH]n1: C#Cc1cc(N=C(C)O)[nH]n1, 45.1, 47.5
CC(C)COC[N+](=O)[O-]: CC(C)COC=[N+]([O-])O, 60.0, 59.2
CC=CC(C=O)c1ccc(C#N)cc1: CC=CC(=CO)c1ccc(C#N)cc1, 0.3, 2.6